Heats of reaction, calculated (isolated molecules, 298.15 K, ±1.5 to 5 kJ/mol)

reaction                                                                                                                type                                                   reaction enthalpy (kJ/mol)  ΔG (kJ/mol)
CSC(C)C=O + O (water) -> CSC(C)C(O)O                                                                                    hydration of the carbonyl group                        -28.1                       20.7
CSC(C)C=O + C (methane) -> CC=O (acetaldehyde) + CCSC                                                                   exchange of groups with methane                        21.0                        11.2
CSC(C)C=O + [H][H] (hydrogen) -> CSC(C)CO                                                                               hydrogenation of the C=O bond                          -73.0                       -35.5
CSC(C)C=O + ClCl (chlorine) -> CSC(C=O)CCl + Cl (hydrogen chloride)                                                     chlorination of a saturated carbon                     -109.9                      -107.1
CSC(C)C=O + CN (methylamine) -> CN=CC(C)SC + O (water)                                                                  imine formation with methylamine                       -21.5                       -16.5
CSC(C)C=O + NO (hydroxylamine) -> CSC(C)C=NO + O (water)                                                                oxime formation                                        -53.3                       -48.2
CSC(C)C=O + CO (methanol) -> COC(O)C(C)SC                                                                               addition of methanol to the carbonyl group             -54.0                       0.6
CSC(C)C=O + OO (hydrogen peroxide) -> CC(C=O)S(C)=O + O (water)                                                         oxidation of the sulfur atom with hydrogen peroxide    -207.7                      -202.5
CC(C)(C)C1CC(c2ccccc2)C(=O)O1 + ClCl (chlorine) -> CC(C)(C)C1CC(c2cccc(Cl)c2)C(=O)O1 + Cl (hydrogen chloride)           chlorination of the aromatic ring                      -123.0                      -119.8
CC(C)(C)C1CC(c2ccccc2)C(=O)O1 + ClCl (chlorine) -> CC(C)(C)C1(Cl)CC(c2ccccc2)C(=O)O1 + Cl (hydrogen chloride)           chlorination of a saturated carbon                     -134.2                      -130.2
CC(C)(C)C1CC(c2ccccc2)C(=O)O1 + O[N+](=O)[O-] (nitric acid) -> CC(C)(C)C1CC(c2ccc([N+](=O)[O-])cc2)C(=O)O1 + O (water)  nitration of the aromatic ring with nitric acid        -127.4                      -120.7
CC(C)(C)C1CC(c2ccccc2)C(=O)O1 + ClCl (chlorine) -> CC(C)(C)C1CC(c2ccccc2Cl)C(=O)O1 + Cl (hydrogen chloride)             chlorination of the aromatic ring                      -125.6                      -121.9
CC(C)(C)C1CC(c2ccccc2)C(=O)O1 + ClCl (chlorine) -> CC(C)(CCl)C1CC(c2ccccc2)C(=O)O1 + Cl (hydrogen chloride)             chlorination of a saturated carbon                     -119.5                      -115.9
CC(C)(C)C1CC(c2ccccc2)C(=O)O1 + C (methane) -> CC (ethane) + CC(C)C1CC(c2ccccc2)C(=O)O1                                 exchange of groups with methane                        19.5                        13.2
CC(C)(C)C1CC(c2ccccc2)C(=O)O1 + O[N+](=O)[O-] (nitric acid) -> CC(C)(C)C1CC(c2ccccc2[N+](=O)[O-])C(=O)O1 + O (water)    nitration of the aromatic ring with nitric acid        -119.7                      -111.6
BrC1C=N1 + N (ammonia) -> NC1C=N1 + Br (hydrogen bromide)                                                               exchange of bromine for amino                          -4.1                        -1.7
BrC1C=N1 + ClCl (chlorine) -> ClC1(Br)C=N1 + Cl (hydrogen chloride)                                                     chlorination of a saturated carbon                     -109.5                      -107.2
BrC1C=N1 + Cl (hydrogen chloride) -> ClC1C=N1 + Br (hydrogen bromide)                                                   exchange of bromine for chlorine                       4.2                         4.2
BrC1C=N1 + [H][H] (hydrogen) -> BrC1CN1                                                                                 hydrogenation of the C=N bond                          -143.9                      -106.1
O=C(CC(F)(F)F)NO + ClCl (chlorine) -> O=C(NO)C(Cl)C(F)(F)F + Cl (hydrogen chloride)                                     chlorination of a saturated carbon                     -91.7                       -89.3
O=C(CC(F)(F)F)NO + C (methane) -> CCC(=O)NO + FC(F)F (fluoroform)                                                       exchange of groups with methane                        22.6                        14.7
O=C(CC(F)(F)F)NO + O (water) -> NO (hydroxylamine) + O=C(O)CC(F)(F)F                                                    hydrolysis of the C(=O)-N bond                         13.5                        7.6
O=C(CC(F)(F)F)NO + C (methane) -> CC(=O)NO + CC(F)(F)F                                                                  exchange of groups with methane                        -13.1                       -20.3
CC(O)CCC(F)(F)F + ClCl (chlorine) -> CC(O)C(Cl)CC(F)(F)F + Cl (hydrogen chloride)                                       chlorination of a saturated carbon                     -118.7                      -113.5
CC(O)CCC(F)(F)F -> C=CCCC(F)(F)F + O (water)                                                                            loss of water                                          55.1                        7.3
CC(O)CCC(F)(F)F -> CC(=O)CCC(F)(F)F + [H][H] (hydrogen)                                                                 loss of hydrogen from the alcohol                      57.7                        18.4
CC(O)CCC(F)(F)F -> CC=CCC(F)(F)F + O (water)                                                                            loss of water                                          46.2                        -2.2
CC(O)CCC(F)(F)F + C (methane) -> CCCC(C)O + FC(F)F (fluoroform)                                                         exchange of groups with methane                        45.9                        38.4
CC(O)CCC(F)(F)F + ClCl (chlorine) -> OC(CCl)CCC(F)(F)F + Cl (hydrogen chloride)                                         chlorination of a saturated carbon                     -121.4                      -118.3
COCC=C(Oc1ccccc1)C1CC1 + ClCl (chlorine) -> COCC=C(Oc1cccc(Cl)c1)C1CC1 + Cl (hydrogen chloride)                         chlorination of the aromatic ring                      -123.3                      -120.1
COCC=C(Oc1ccccc1)C1CC1 + Cl (hydrogen chloride) -> COCCC(Cl)(Oc1ccccc1)C1CC1                                            addition of hydrogen chloride to the C=C bond          -64.9                       -15.1
COCC=C(Oc1ccccc1)C1CC1 + C=CC=C (1,3-butadiene) -> COCC1CC=CCC1(Oc1ccccc1)C1CC1                                         Diels-Alder reaction with 1,3-butadiene                -152.2                      -84.6
COCC=C(Oc1ccccc1)C1CC1 + Cl (hydrogen chloride) -> COCC(Cl)C(Oc1ccccc1)C1CC1                                            addition of hydrogen chloride to the C=C bond          -58.4                       -9.9
COCC=C(Oc1ccccc1)C1CC1 + [H][H] (hydrogen) -> CCCC(=CCOC)Oc1ccccc1                                                      opening of the three-membered ring with hydrogen       -154.3                      -121.4
COCC=C(Oc1ccccc1)C1CC1 + O (water) -> COCC(O)C(Oc1ccccc1)C1CC1                                                          addition of water to the C=C bond                      -45.1                       6.1
COCC=C(Oc1ccccc1)C1CC1 + C (methane) -> CC=C(Oc1ccccc1)C1CC1 + COC (dimethyl ether)                                     exchange of groups with methane                        12.3                        5.3
COCC=C(Oc1ccccc1)C1CC1 + O[N+](=O)[O-] (nitric acid) -> COCC=C(Oc1ccc([N+](=O)[O-])cc1)C1CC1 + O (water)                nitration of the aromatic ring with nitric acid        -130.7                      -123.2
O=[N+]([O-])COO + [H][H] (hydrogen) -> O=[N+]([O-])CO + O (water)                                                       reduction of the hydroperoxide with hydrogen           -320.4                      -331.7
O=[N+]([O-])COO + ClCl (chlorine) -> O=[N+]([O-])C(Cl)OO + Cl (hydrogen chloride)                                       chlorination of a saturated carbon                     -95.3                       -92.1
O=[N+]([O-])COO + CSC (dimethyl sulfide) -> O=[N+]([O-])CO + CS(C)=O (dimethyl sulfoxide)                               oxidation of dimethyl sulfide by the hydroperoxide     -192.8                      -193.3
O=[N+]([O-])COO -> O=C[N+](=O)[O-] + O (water)                                                                          loss of water from the hydroperoxide                   -217.5                      -265.5
O=[N+]([O-])COO + 3 [H][H] (hydrogen) -> NCOO + 2 O (water)                                                             reduction of the nitro group with hydrogen             -456.0                      -443.4
CN(c1ccnc2c(O)cccc12)C1CCCN1 + O[N+](=O)[O-] (nitric acid) -> CN(c1ccnc2c(O)cc([N+](=O)[O-])cc12)C1CCCN1 + O (water)    nitration of the aromatic ring with nitric acid        -130.0                      -124.0
CN(c1ccnc2c(O)cccc12)C1CCCN1 + ClCl (chlorine) -> Oc1cccc2c(N(CCl)C3CCCN3)ccnc12 + Cl (hydrogen chloride)               chlorination of a saturated carbon                     -125.6                      -125.6
CN(c1ccnc2c(O)cccc12)C1CCCN1 + ClCl (chlorine) -> CN(c1ccnc2c(O)cccc12)C1NCCC1Cl + Cl (hydrogen chloride)               chlorination of a saturated carbon                     -126.9                      -127.0
CN(c1ccnc2c(O)cccc12)C1CCCN1 + O[N+](=O)[O-] (nitric acid) -> CN(c1ccnc2c(O)ccc([N+](=O)[O-])c12)C1CCCN1 + O (water)    nitration of the aromatic ring with nitric acid        -105.3                      -97.4
CN(c1ccnc2c(O)cccc12)C1CCCN1 + ClCl (chlorine) -> CN(c1ccnc2c(O)cc(Cl)cc12)C1CCCN1 + Cl (hydrogen chloride)             chlorination of the aromatic ring                      -124.1                      -121.9
CN(c1ccnc2c(O)cccc12)C1CCCN1 + ClCl (chlorine) -> CN(c1ccnc2c(O)c(Cl)ccc12)C1CCCN1 + Cl (hydrogen chloride)             chlorination of the aromatic ring                      -117.2                      -114.7
O=CC1COOC1 + C#N (hydrogen cyanide) -> N#CC(O)C1COOC1                                                                   addition of hydrogen cyanide to the carbonyl group     -62.1                       -15.0
O=CC1COOC1 + ClCl (chlorine) -> O=CC1COOC1Cl + Cl (hydrogen chloride)                                                   chlorination of a saturated carbon                     -129.3                      -127.1
O=CC1COOC1 + NO (hydroxylamine) -> ON=CC1COOC1 + O (water)                                                              oxime formation                                        -60.3                       -54.0
O=CC1COOC1 + ClCl (chlorine) -> O=CC1(Cl)COOC1 + Cl (hydrogen chloride)                                                 chlorination of a saturated carbon                     -117.0                      -114.3
O=CC1COOC1 + C (methane) -> C=O (formaldehyde) + CC1COOC1                                                               exchange of groups with methane                        34.1                        30.4
O=CC1COOC1 + OO (hydrogen peroxide) -> O=C(O)C1COOC1 + O (water)                                                        oxidation of the C(=O)-H group with hydrogen peroxide  -373.3                      -366.4
O=CC1COOC1 + CO (methanol) -> COC(O)C1COOC1                                                                             addition of methanol to the carbonyl group             -60.2                       -4.1
O=CC1COOC1 + O (water) -> OC(O)C1COOC1                                                                                  hydration of the carbonyl group                        -40.1                       10.4
CSc1cccc(C(=O)OCS(C)(=O)=O)c1 + O[N+](=O)[O-] (nitric acid) -> CSc1cc(C(=O)OCS(C)(=O)=O)ccc1[N+](=O)[O-] + O (water)    nitration of the aromatic ring with nitric acid        -94.5                       -88.7
CSc1cccc(C(=O)OCS(C)(=O)=O)c1 + C (methane) -> CS(=O)(=O)COC=O + CSc1cccc(C)c1                                          exchange of groups with methane                        52.6                        35.9
CSc1cccc(C(=O)OCS(C)(=O)=O)c1 + ClCl (chlorine) -> CSc1cccc(C(=O)OC(Cl)S(C)(=O)=O)c1 + Cl (hydrogen chloride)           chlorination of a saturated carbon                     -105.3                      -103.3
CSc1cccc(C(=O)OCS(C)(=O)=O)c1 + O (water) -> CS(=O)(=O)CO + CSc1cccc(C(=O)O)c1                                          hydrolysis of the C(=O)-O bond                         0.0                         -9.6
CSc1cccc(C(=O)OCS(C)(=O)=O)c1 + ClCl (chlorine) -> CSc1cccc(C(=O)OCS(=O)(=O)CCl)c1 + Cl (hydrogen chloride)             chlorination of a saturated carbon                     -94.2                       -89.8
CSc1cccc(C(=O)OCS(C)(=O)=O)c1 + ClCl (chlorine) -> CSc1cc(C(=O)OCS(C)(=O)=O)ccc1Cl + Cl (hydrogen chloride)             chlorination of the aromatic ring                      -111.3                      -109.2
CSc1cccc(C(=O)OCS(C)(=O)=O)c1 + ClCl (chlorine) -> CSc1ccc(Cl)c(C(=O)OCS(C)(=O)=O)c1 + Cl (hydrogen chloride)           chlorination of the aromatic ring                      -98.0                       -95.2
CSc1cccc(C(=O)OCS(C)(=O)=O)c1 + OO (hydrogen peroxide) -> CS(=O)c1cccc(C(=O)OCS(C)(=O)=O)c1 + O (water)                 oxidation of the sulfur atom with hydrogen peroxide    -207.1                      -200.8
OCc1ccc(S)nc1 + ClCl (chlorine) -> OC(Cl)c1ccc(S)nc1 + Cl (hydrogen chloride)                                           chlorination of a saturated carbon                     -136.6                      -133.2
OCc1ccc(S)nc1 + O[N+](=O)[O-] (nitric acid) -> O=[N+]([O-])c1cc(CO)cnc1S + O (water)                                    nitration of the aromatic ring with nitric acid        -100.7                      -93.7
OCc1ccc(S)nc1 + C (methane) -> CO (methanol) + Cc1ccc(S)nc1                                                             exchange of groups with methane                        18.8                        9.3
OCc1ccc(S)nc1 + ClCl (chlorine) -> OCc1cnc(S)cc1Cl + Cl (hydrogen chloride)                                             chlorination of the aromatic ring                      -122.6                      -118.8
OCc1ccc(S)nc1 + ClCl (chlorine) -> OCc1ccc(S)nc1Cl + Cl (hydrogen chloride)                                             chlorination of the aromatic ring                      -129.9                      -127.0
OCc1ccc(S)nc1 -> O=Cc1ccc(S)nc1 + [H][H] (hydrogen)                                                                     loss of hydrogen from the alcohol                      59.1                        24.8
OCc1ccc(S)nc1 + O[N+](=O)[O-] (nitric acid) -> O=[N+]([O-])c1cc(S)ncc1CO + O (water)                                    nitration of the aromatic ring with nitric acid        -112.8                      -103.7